Conformers, computed (gas phase, atoms numbered as in the SMILES, hydrogens last, ±0.4 kJ/mol):

C1CCC(NC[C@]23CCOC[C@H]2NCSC3)C1:

conformer	shape	energy above the lowest (kJ/mol)
1	C3-C4-N5-C6 174°; C4-N5-C6-C7 -122°; N5-C6-C7-C8 -62°; C6 on C7 equatorial; C16 on C7 axial; N13 on C12 equatorial; C6 on C7 axial; C8 on C7 equatorial; C11 on C12 axial	0.0
2	C3-C4-N5-C6 -178°; C4-N5-C6-C7 -163°; N5-C6-C7-C8 73°; C6 on C7 equatorial; C16 on C7 axial; N13 on C12 equatorial; C6 on C7 axial; C8 on C7 equatorial; C11 on C12 axial	0.2
3	C3-C4-N5-C6 180°; C4-N5-C6-C7 163°; N5-C6-C7-C8 58°	5.7
4	C3-C4-N5-C6 -74°; C4-N5-C6-C7 166°; N5-C6-C7-C8 67°	7.7
5	C3-C4-N5-C6 -63°; C4-N5-C6-C7 -136°; N5-C6-C7-C8 61°	12.3

C1CCC(NC[C@]23CCOC[C@@H]2NCSC3)C1:

conformer	shape	energy above the lowest (kJ/mol)
1	C3-C4-N5-C6 75°; C4-N5-C6-C7 -175°; N5-C6-C7-C8 165°; hydrogen bond N13-H···N5 2.19 Å	0.0
2	C3-C4-N5-C6 -62°; C4-N5-C6-C7 -174°; N5-C6-C7-C8 166°; hydrogen bond N13-H···N5 2.20 Å	3.6
3	C3-C4-N5-C6 -71°; C4-N5-C6-C7 167°; N5-C6-C7-C8 -71°	4.4
4	C3-C4-N5-C6 -70°; C4-N5-C6-C7 -171°; N5-C6-C7-C8 76°; hydrogen bond N5-H···O10 2.18 Å	8.4
5	C3-C4-N5-C6 -177°; C4-N5-C6-C7 -175°; N5-C6-C7-C8 79°; hydrogen bond N5-H···O10 2.18 Å	10.7

CCO[C@H](Oc1cccc(F)c1C)[C@H]1CCC[C@@H]2NCCC[C@H]2C1:

conformer	shape	energy above the lowest (kJ/mol)
1	C1-C2-O3-C4 -168°; C2-O3-C4-O5 61°; O3-C4-O5-C6 70°; C4-O5-C6-C7 -9°; O3-C4-C14-C15 -172°; C17 on C18 equatorial; C24 on C23 equatorial	0.0
2	C1-C2-O3-C4 -176°; C2-O3-C4-O5 -69°; O3-C4-O5-C6 148°; C4-O5-C6-C7 -69°; O3-C4-C14-C15 -68°; C17 on C18 equatorial; C24 on C23 equatorial	6.6
3	C1-C2-O3-C4 -170°; C2-O3-C4-O5 59°; O3-C4-O5-C6 70°; C4-O5-C6-C7 -8°; O3-C4-C14-C15 -174°; C17 on C18 equatorial; C24 on C23 equatorial	6.9
4	C1-C2-O3-C4 -84°; C2-O3-C4-O5 -67°; O3-C4-O5-C6 -72°; C4-O5-C6-C7 35°; O3-C4-C14-C15 173°; C17 on C18 equatorial; C24 on C23 equatorial	9.6
5	C1-C2-O3-C4 -82°; C2-O3-C4-O5 -69°; O3-C4-O5-C6 128°; C4-O5-C6-C7 -35°; O3-C4-C14-C15 62°; C17 on C18 equatorial; C24 on C23 equatorial	10.3

CCO[C@H](Oc1cccc(F)c1C)[C@H]1CCC[C@@H]2NCCC[C@@H]2C1:

conformer	shape	energy above the lowest (kJ/mol)
1	C1-C2-O3-C4 179°; C2-O3-C4-O5 55°; O3-C4-O5-C6 72°; C4-O5-C6-C7 -10°; O3-C4-C14-C15 -170°; C17 on C18 axial; C24 on C23 equatorial	0.0
2	C1-C2-O3-C4 -175°; C2-O3-C4-O5 -62°; O3-C4-O5-C6 -70°; C4-O5-C6-C7 30°; O3-C4-C14-C15 177°; C17 on C18 axial; C24 on C23 equatorial	2.6
3	C1-C2-O3-C4 -69°; C2-O3-C4-O5 -65°; O3-C4-O5-C6 108°; C4-O5-C6-C7 36°; O3-C4-C14-C15 63°; C17 on C18 equatorial; C24 on C23 axial	12.0
4	C1-C2-O3-C4 178°; C2-O3-C4-O5 -69°; O3-C4-O5-C6 133°; C4-O5-C6-C7 -45°; O3-C4-C14-C15 -68°; C17 on C18 axial; C24 on C23 equatorial	14.9
5	C1-C2-O3-C4 -69°; C2-O3-C4-O5 -67°; O3-C4-O5-C6 106°; C4-O5-C6-C7 39°; O3-C4-C14-C15 63°; C17 on C18 axial; C24 on C23 equatorial	17.4